Vibrations, calculated (gas phase, harmonic)

**O/N=C/c1ccc(Cl)c(/C=C\CSc2ncc(NO)nn2)c1Cl, C13H11Cl2N5O2S**

Vibrational wavenumbers, cm⁻¹: 19, 35, 45, 64, 82, 90, 98, 101, 129, 145, 149, 170, 178, 215, 222, 233, 265, 300, 308, 313, 344, 365, 375, 387, 394, 398, 414, 454, 483, 489, 497, 511, 545, 562, 574, 609, 646, 668, 676, 709, 752, 775, 792, 806, 822, 826, 838, 902, 906, 946, 954, 966, 976, 987, 1008, 1036, 1041, 1065, 1111, 1117, 1167, 1185, 1217, 1227, 1256, 1266, 1268, 1280, 1288, 1318, 1355, 1384, 1392, 1421, 1427, 1464, 1473, 1479, 1498, 1578, 1603, 1605, 1626, 1674, 1696, 3082, 3144, 3154, 3159, 3178, 3205, 3206, 3221, 3506, 3775, 3822
Zero-point energy: 6.415 eV
Entropy at 298.15 K (vibrations below 60 cm^-1 counted as 60): 638.6 J/(mol K)
Rotational constants (GHz): 0.310, 0.184, 0.160

**O/N=C\c1ccc(Cl)c(/C=C\CSc2ncc(NO)nn2)c1Cl, C13H11Cl2N5O2S**

Vibrational wavenumbers, cm⁻¹: 35, 39, 44, 64, 73, 94, 99, 107, 119, 154, 167, 181, 188, 222, 233, 252, 275, 289, 300, 318, 349, 362, 394, 395, 409, 436, 439, 474, 478, 515, 542, 545, 558, 576, 608, 633, 648, 668, 682, 733, 756, 782, 792, 806, 814, 828, 857, 883, 906, 912, 926, 961, 968, 981, 989, 1039, 1048, 1066, 1110, 1121, 1179, 1186, 1204, 1227, 1248, 1264, 1272, 1278, 1292, 1350, 1363, 1377, 1399, 1403, 1435, 1449, 1466, 1488, 1494, 1565, 1601, 1603, 1618, 1686, 1697, 3071, 3138, 3158, 3177, 3194, 3198, 3214, 3242, 3541, 3695, 3826
Zero-point energy: 6.437 eV
Entropy at 298.15 K (vibrations below 60 cm^-1 counted as 60): 632.6 J/(mol K)
Rotational constants (GHz): 0.278, 0.214, 0.148

**CCO[C@H]1CC[C@H](CCN)[C@@H](Sc2coc(N)c2)C[C@@H]([N+](=O)[O-])C1, C16H27N3O4S**

Vibrational wavenumbers, cm⁻¹: 14, 25, 35, 40, 52, 56, 61, 69, 77, 84, 99, 149, 159, 177, 182, 185, 192, 216, 240, 243, 248, 256, 282, 308, 341, 358, 376, 396, 409, 419, 424, 427, 451, 472, 499, 535, 557, 565, 617, 623, 652, 683, 690, 714, 726, 732, 744, 763, 767, 793, 826, 846, 863, 871, 886, 900, 916, 929, 954, 956, 969, 981, 999, 1031, 1054, 1059, 1078, 1092, 1106, 1114, 1123, 1128, 1136, 1158, 1159, 1166, 1168, 1189, 1193, 1207, 1227, 1240, 1242, 1259, 1274, 1292, 1296, 1302, 1307, 1324, 1347, 1350, 1361, 1368, 1374, 1388, 1392, 1394, 1395, 1402, 1410, 1413, 1416, 1419, 1443, 1445, 1483, 1485, 1488, 1492, 1498, 1506, 1507, 1526, 1535, 1570, 1608, 1625, 1664, 1678, 2976, 2992, 3009, 3024, 3027, 3037, 3044, 3045, 3050, 3054, 3058, 3067, 3073, 3076, 3087, 3092, 3106, 3120, 3130, 3136, 3157, 3270, 3291, 3493, 3559, 3577, 3666
Zero-point energy: 11.853 eV
Entropy at 298.15 K (vibrations below 60 cm^-1 counted as 60): 713.6 J/(mol K)
Rotational constants (GHz): 0.299, 0.145, 0.128